**Proton affinity by substituent (calculated, gas phase, 298.15 K, ±0.5 kcal/mol)**

substituent     molecule                   product                        proton affinity (kcal/mol)
fluoromethyl    N#CC(O)(CF)CBr             [NH+]#CC(O)(CF)CBr             185.0
4-chlorophenyl  N#CC(O)(CBr)c1ccc(Cl)cc1   [NH+]#CC(O)(CBr)c1ccc(Cl)cc1   188.2
cyanomethyl     N#CCC(O)(C#N)CBr           N#CCC(O)(C#[NH+])CBr           182.0
4-cyanophenyl   N#Cc1ccc(C(O)(C#N)CBr)cc1  N#Cc1ccc(C(O)(C#[NH+])CBr)cc1  184.2
vinyl           C=CC(O)(C#N)CBr            C=CC(O)(C#[NH+])CBr            187.1
H               N#CC(O)CBr                 [NH+]#CC(O)CBr                 184.1